**Isomers, calculated (gas phase, 298.15 K)**

C12H20N2O2S (±0.3 kcal/mol)

| isomer | enthalpy above the lowest of these (kcal/mol) |
| --- | --- |
| CC[C@@]1(C(=O)O)CCCN[C@@H]1/C=N/[C@@H]1CCS1 | 0.0 |
| CC[C@@]1(C(=O)O)CCCN[C@@H]1/C=N/[C@H]1CCS1 | 0.5 |
| CC[C@@]1(C(=O)O)CCCN[C@@H]1/C=N\[C@H]1CCS1 | 2.7 |
| CC[C@@]1(C(=O)O)CCCN[C@@H]1/C=N\[C@@H]1CCS1 | 5.5 |

C12H15NO (±0.2 kcal/mol)

| isomer | enthalpy above the lowest of these (kcal/mol) |
| --- | --- |
| CC/C=C/c1cccc(NC(C)=O)c1 | 0.0 |
| CC/C=C\c1cccc(NC(C)=O)c1 | 1.7 |

C11H10BrNO3 (±0.7 kcal/mol)

| isomer | enthalpy above the lowest of these (kcal/mol) |
| --- | --- |
| COc1ccc([C@@H]2C(=O)NC(=O)[C@H]2Br)cc1 | 0.0 |
| CC(=O)NCc1c(Br)ccc(C=O)c1C=O | 12.5 |
| O=C1[C@H](Br)CC[C@@H]1c1ccc([N+](=O)[O-])cc1 | 69.2 |
| C=CO[C@@H](Br)/C=C/c1ccc([N+](=O)[O-])cc1 | 102.6 |
| C=C(Br)CO/C=C\c1ccc([N+](=O)[O-])cc1 | 104.2 |
| C=C(CO/C=C\Br)c1ccc([N+](=O)[O-])cc1 | 108.1 |

C10H10FNOS (±0.2 kcal/mol)

| isomer | enthalpy above the lowest of these (kcal/mol) |
| --- | --- |
| C[S@@](=O)[C@@H](F)Cc1ccc(C#N)cc1 | 0.0 |
| C[S@@](=O)[C@H](F)Cc1ccc(C#N)cc1 | 0.4 |